Relaxed molecules, calculated positions (Å). Atoms in the order of the SMILES, hydrogens last

atom x y z
C1 0.680 0.500 2.373
C2 0.596 0.799 1.207
C3 0.483 1.183 -0.179
N4 1.127 0.382 -1.245
C5 -0.324 0.365 -1.122
C6 -1.026 -0.899 -0.671
O7 -0.188 -1.777 0.053
H8 0.768 0.246 3.401
H9 0.542 2.248 -0.347
H10 1.471 -0.480 -0.827
H11 -0.844 0.903 -1.907
H12 -1.917 -0.635 -0.096
H13 -1.348 -1.451 -1.551
H14 -0.022 -1.385 0.915

Bonds of each atom but hydrogen, with their lengths:
C1: C2 1.207, H8 1.063
C2: C1 1.207, C3 1.443
C3: C2 1.443, N4 1.481, C5 1.486, H9 1.080
N4: C3 1.481, C5 1.456, H10 1.018
C5: C3 1.486, N4 1.456, C6 1.515, H11 1.084
C6: C5 1.515, O7 1.413, H12 1.093, H13 1.088
O7: C6 1.413, H14 0.961

Triple bond: C1#C2

SMILES: C#C[C@H]1N[C@H]1CO

atom x y z
C1 0.146 3.065 1.371
C2 0.211 1.972 0.340
O3 0.075 2.148 -0.847
N4 0.422 0.706 0.879
N5 0.887 -0.275 0.024
C6 2.147 -0.072 -0.463
O7 2.896 0.795 -0.077
O8 2.484 -0.982 -1.400
C9 -0.081 -1.217 -0.501
C10 -1.400 -0.708 -1.113
C11 -2.071 -1.967 -0.518
C12 -0.904 -2.054 0.492
H13 -0.173 2.697 2.344
H14 1.142 3.494 1.467
H15 -0.533 3.836 1.024
H16 0.857 0.684 1.788
H17 3.385 -0.753 -1.652
H18 0.446 -1.857 -1.200
H19 -1.429 -0.543 -2.185
H20 -1.734 0.191 -0.599
H21 -2.052 -2.800 -1.217
H22 -3.075 -1.860 -0.116
H23 -0.520 -3.031 0.775
H24 -1.125 -1.469 1.384

Bonds of each atom but hydrogen, with their lengths:
C1: C2 1.504, H13 1.088, H14 1.089, H15 1.084
C2: C1 1.504, O3 1.208, N4 1.392
O3: C2 1.208
N4: C2 1.392, N5 1.382, H16 1.008
N5: N4 1.382, C6 1.366, C9 1.449
C6: N5 1.366, O7 1.209, O8 1.349
O7: C6 1.209
O8: C6 1.349, H17 0.963
C9: N5 1.449, C10 1.541, C12 1.538, H18 1.084
C10: C9 1.541, C11 1.546, H19 1.085, H20 1.088
C11: C10 1.546, C12 1.546, H21 1.088, H22 1.087
C12: C9 1.538, C11 1.546, H23 1.087, H24 1.089

Double bonds: C2=O3, C6=O7

SMILES: CC(=O)NN(C(=O)O)C1CCC1